Isomers, calculated (gas phase, 298.15 K):

C6H11ClOS (±0.008 eV):

{"isomer": "C[S@@](=O)[C@@H]1CC[C@H](Cl)C1", "relative_enthalpy_ev": 0.092}
{"isomer": "C[S@@](=O)[C@H]1CC[C@@H](Cl)C1", "relative_enthalpy_ev": 0.079}
{"isomer": "C[S@@](=O)[C@@H]1CC[C@@H](Cl)C1", "relative_enthalpy_ev": 0.018}
{"isomer": "C[S@@](=O)[C@H]1CC[C@H](Cl)C1", "relative_enthalpy_ev": 0.000}

C4H10BO2P (±0.008 eV):

{"isomer": "CP(C)/C=C/B(O)O", "relative_enthalpy_ev": 0.074}
{"isomer": "CP(C)/C=C\\B(O)O", "relative_enthalpy_ev": 0.000}

C5H10N2S (±0.016 eV):

{"isomer": "CSCCCC=[N+]=[N-]", "relative_enthalpy_ev": 1.536}
{"isomer": "CN(C)/C=C/C=N\\S", "relative_enthalpy_ev": 1.208}
{"isomer": "CS/N=C/C=C/CN", "relative_enthalpy_ev": 1.030}
{"isomer": "CS/C=C/C=N/CN", "relative_enthalpy_ev": 0.849}
{"isomer": "CN(C)CSCC#N", "relative_enthalpy_ev": 0.599}
{"isomer": "CNC(=S)NC1CC1", "relative_enthalpy_ev": 0.458}
{"isomer": "N#CCCSCCN", "relative_enthalpy_ev": 0.137}
{"isomer": "CS[C@@H](C#N)CCN", "relative_enthalpy_ev": 0.134}
{"isomer": "NC(=S)NC1CCC1", "relative_enthalpy_ev": 0.114}
{"isomer": "CSC[C@@H](C#N)CN", "relative_enthalpy_ev": 0.090}
{"isomer": "CS[C@@H](CN)CC#N", "relative_enthalpy_ev": 0.075}
{"isomer": "C=C(C)NC(=S)NC", "relative_enthalpy_ev": 0.000}

C6H14O3 (±0.008 eV):

{"isomer": "CC(C)[C@@H](O)[C@@H](O)CO", "relative_enthalpy_ev": 0.012}
{"isomer": "CC(C)[C@@H](O)[C@H](O)CO", "relative_enthalpy_ev": 0.000}

C10H13F3O3 (±0.011 eV):

{"isomer": "C=C[C@@H](OC/C=C/CC(C)=O)OC(F)(F)F", "relative_enthalpy_ev": 0.050}
{"isomer": "C=C[C@@H](OC/C=C\\CC(C)=O)OC(F)(F)F", "relative_enthalpy_ev": 0.000}

C8H11N3O2 (±0.01 eV):

{"isomer": "Cc1ncc(CCO)nc1/C=N\\O", "relative_enthalpy_ev": 0.097}
{"isomer": "Cc1ncc(CCO)nc1/C=N/O", "relative_enthalpy_ev": 0.000}

C3H6N2O3 (±0.016 eV):

{"isomer": "CC(=N)OC[N+](=O)[O-]", "relative_enthalpy_ev": 4.173}
{"isomer": "CNC(=O)C[N+](=O)[O-]", "relative_enthalpy_ev": 3.648}
{"isomer": "CN(CC(=O)O)N=O", "relative_enthalpy_ev": 2.987}
{"isomer": "NC(=O)[C@@H](N)C(=O)O", "relative_enthalpy_ev": 0.000}

C11H19ClF2O4 (±0.012 eV):

{"isomer": "C[C@@H](O[C@@]1(CCCO)OCC[C@@H]1OCCl)C(F)F", "relative_enthalpy_ev": 0.115}
{"isomer": "C[C@@H](O[C@]1(CCCO)OCC[C@@H]1OCCl)C(F)F", "relative_enthalpy_ev": 0.089}
{"isomer": "C[C@@H](O[C@@]1(CCCO)OCC[C@H]1OCCl)C(F)F", "relative_enthalpy_ev": 0.036}
{"isomer": "C[C@@H](O[C@]1(CCCO)OCC[C@H]1OCCl)C(F)F", "relative_enthalpy_ev": 0.000}